## Isomers, computed (isolated molecules, 298.15 K)

### C20H37FN2O (±0.3 kcal/mol)

{"isomer": "CC(C)(C)[C@@](N)(C[C@@H]1CC[C@H]2CCC[C@H]2NC1)[C@@]1(CCO)C[C@H]1F", "delta_h_relative_to_the_lowest_isomer_listed_kcal_per_mol": 6.3}
{"isomer": "CC(C)(C)[C@@](N)(C[C@@H]1CC[C@@H]2CCC[C@H]2NC1)[C@]1(CCO)C[C@@H]1F", "delta_h_relative_to_the_lowest_isomer_listed_kcal_per_mol": 5.8}
{"isomer": "CC(C)(C)[C@@](N)(C[C@@H]1CC[C@@H]2CCC[C@@H]2NC1)[C@@]1(CCO)C[C@H]1F", "delta_h_relative_to_the_lowest_isomer_listed_kcal_per_mol": 5.6}
{"isomer": "CC(C)(C)[C@@](N)(C[C@@H]1CC[C@H]2CCC[C@@H]2NC1)[C@@]1(CCO)C[C@@H]1F", "delta_h_relative_to_the_lowest_isomer_listed_kcal_per_mol": 0.0}

### C10H14O4 (±0.2 kcal/mol)

{"isomer": "C=C[C@@H](CC(C)=O)OC/C=C\\C(=O)O", "delta_h_relative_to_the_lowest_isomer_listed_kcal_per_mol": 2.0}
{"isomer": "C=C[C@@H](CC(C)=O)OC/C=C/C(=O)O", "delta_h_relative_to_the_lowest_isomer_listed_kcal_per_mol": 0.0}

### C9H12O3S (±0.2 kcal/mol)

{"isomer": "CS(=O)(=O)/C=C/C=C\\C=C/[C@@H]1CO1", "delta_h_relative_to_the_lowest_isomer_listed_kcal_per_mol": 3.3}
{"isomer": "CS(=O)(=O)/C=C/C=C/C=C\\[C@@H]1CO1", "delta_h_relative_to_the_lowest_isomer_listed_kcal_per_mol": 1.6}
{"isomer": "CS(=O)(=O)/C=C/C=C\\C=C\\[C@@H]1CO1", "delta_h_relative_to_the_lowest_isomer_listed_kcal_per_mol": 1.4}
{"isomer": "CS(=O)(=O)/C=C/C=C/C=C/[C@@H]1CO1", "delta_h_relative_to_the_lowest_isomer_listed_kcal_per_mol": 0.0}

### C8H14OS (±0.2 kcal/mol)

{"isomer": "C1C[C@@H]2CSCC[C@@H]2CO1", "delta_h_relative_to_the_lowest_isomer_listed_kcal_per_mol": 1.6}
{"isomer": "C1C[C@@H]2CSCC[C@H]2CO1", "delta_h_relative_to_the_lowest_isomer_listed_kcal_per_mol": 0.0}

### C9H12BrN3O3S (±0.7 kcal/mol)

{"isomer": "C=C[C@@]1(OCc2nonc2Br)CCS[C@H](N)O1", "delta_h_relative_to_the_lowest_isomer_listed_kcal_per_mol": 16.8}
{"isomer": "CC(C)(C)[C@@H](Br)S(=O)(=O)c1cc(C=O)nnn1", "delta_h_relative_to_the_lowest_isomer_listed_kcal_per_mol": 0.0}

### C14H20N6O2S (±0.3 kcal/mol)

{"isomer": "OCC[C@@]1(Nc2ccc3nsnc3c2)CCNCN[C@@H]1/C=N\\O", "delta_h_relative_to_the_lowest_isomer_listed_kcal_per_mol": 1.1}
{"isomer": "OCC[C@@]1(Nc2ccc3nsnc3c2)CCNCN[C@H]1/C=N/O", "delta_h_relative_to_the_lowest_isomer_listed_kcal_per_mol": 0.4}
{"isomer": "OCC[C@@]1(Nc2ccc3nsnc3c2)CCNCN[C@H]1/C=N\\O", "delta_h_relative_to_the_lowest_isomer_listed_kcal_per_mol": 0.3}
{"isomer": "OCC[C@@]1(Nc2ccc3nsnc3c2)CCNCN[C@@H]1/C=N/O", "delta_h_relative_to_the_lowest_isomer_listed_kcal_per_mol": 0.0}